Conformers (calculated, isolated molecules, atoms numbered as in the SMILES, hydrogens last, ±0.1 kcal/mol)

C=CN[C@H](C=C)[N+](=O)[O-]

conformer	shape	ΔE (kcal/mol)
1	C1-C2-N3-C4 9°; C2-N3-C4-C5 -174°; N3-C4-C5-C6 17°; N3-C4-N7-O8 -152°	0.00
2	C1-C2-N3-C4 9°; C2-N3-C4-C5 -174°; N3-C4-C5-C6 -115°; N3-C4-N7-O8 -145°	0.29
3	C1-C2-N3-C4 -147°; C2-N3-C4-C5 -168°; N3-C4-C5-C6 14°; N3-C4-N7-O8 -154°	0.75
4	C1-C2-N3-C4 -147°; C2-N3-C4-C5 -170°; N3-C4-C5-C6 -117°; N3-C4-N7-O8 36°	1.30
5	C1-C2-N3-C4 21°; C2-N3-C4-C5 -97°; N3-C4-C5-C6 4°; N3-C4-N7-O8 6°; hydrogen bond N3-H···O8 2.07 Å	2.90

C=CN[C@H](C=C)c1ccc(C)cc1

conformer	shape	ΔE (kcal/mol)
1	C1-C2-N3-C4 -16°; C2-N3-C4-C5 -163°; N3-C4-C5-C6 117°; N3-C4-C7-C8 -155°	0.00
2	C1-C2-N3-C4 18°; C2-N3-C4-C5 -84°; N3-C4-C5-C6 -5°; N3-C4-C7-C8 -113°	0.03
3	C1-C2-N3-C4 9°; C2-N3-C4-C5 -170°; N3-C4-C5-C6 -123°; N3-C4-C7-C8 32°	0.47
4	C1-C2-N3-C4 15°; C2-N3-C4-C5 -80°; N3-C4-C5-C6 133°; N3-C4-C7-C8 -122°	0.99
5	C1-C2-N3-C4 -145°; C2-N3-C4-C5 -66°; N3-C4-C5-C6 123°; N3-C4-C7-C8 43°	1.19

C=CN[C@H](C=C)c1ccc([N+](=O)[O-])cc1

conformer	shape	ΔE (kcal/mol)
1	C1-C2-N3-C4 -15°; C2-N3-C4-C5 -163°; N3-C4-C5-C6 120°; N3-C4-C7-C8 -155°; C9-C10-N11-O12 -179°	0.00
2	C1-C2-N3-C4 8°; C2-N3-C4-C5 -170°; N3-C4-C5-C6 -123°; N3-C4-C7-C8 -151°; C9-C10-N11-O12 1°	0.76
3	C1-C2-N3-C4 18°; C2-N3-C4-C5 -84°; N3-C4-C5-C6 -5°; N3-C4-C7-C8 -111°; C9-C10-N11-O12 -2°	0.96
4	C1-C2-N3-C4 -15°; C2-N3-C4-C5 -165°; N3-C4-C5-C6 -15°; N3-C4-C7-C8 33°; C9-C10-N11-O12 1°	0.97
5	C1-C2-N3-C4 146°; C2-N3-C4-C5 -173°; N3-C4-C5-C6 121°; N3-C4-C7-C8 -148°; C9-C10-N11-O12 0°	1.53

C=CN[C@H](C=C)c1ccccc1

conformer	shape	ΔE (kcal/mol)
1	C1-C2-N3-C4 -15°; C2-N3-C4-C5 -163°; N3-C4-C5-C6 117°; N3-C4-C7-C8 30°	0.00
2	C1-C2-N3-C4 18°; C2-N3-C4-C5 -85°; N3-C4-C5-C6 -4°; N3-C4-C7-C8 -105°	0.06
3	C1-C2-N3-C4 9°; C2-N3-C4-C5 -170°; N3-C4-C5-C6 -124°; N3-C4-C7-C8 33°	0.47
4	C1-C2-N3-C4 14°; C2-N3-C4-C5 -80°; N3-C4-C5-C6 132°; N3-C4-C7-C8 -128°	1.02
5	C1-C2-N3-C4 -145°; C2-N3-C4-C5 -66°; N3-C4-C5-C6 123°; N3-C4-C7-C8 -135°	1.25